Reaction enthalpies from bond strengths (calculated, isolated molecules, 298.15 K, bond dissociation enthalpies in kJ/mol, ±3 kJ/mol)

COc1c[nH]c2cc(OC(C)=O)ccc12 + C -> CC + CC(=O)Oc1ccc2c(O)c[nH]c2c1: ΔH -25.9 kJ/mol
  broken: C-O in COc1c[nH]c2cc(OC(C)=O)ccc12 225.3, C-H in C 438.0
  formed: C-C in CC 376.5, O-H in CC(=O)Oc1ccc2c(O)c[nH]c2c1 312.7

COc1ccc2c(C#N)c[nH]c2c1 + C -> CC + N#Cc1c[nH]c2cc(O)ccc12: ΔH -32.3 kJ/mol
  broken: C-O in COc1ccc2c(C#N)c[nH]c2c1 262.1, C-H in C 438.0
  formed: C-C in CC 376.5, O-H in N#Cc1c[nH]c2cc(O)ccc12 355.9